# Bonds broken and formed, computed (isolated molecules, 298.15 K, bond dissociation enthalpies in kcal/mol, from a machine-learned potential, ±0.5 kcal/mol)

COCC(N)C[N+](=O)[O-] + hydrogen bromide (Br) → bromomethane (CBr) + NC(CO)C[N+](=O)[O-]; broken C-O in COCC(N)C[N+](=O)[O-] 85.0, Br-H in hydrogen bromide (Br) 87.2; formed C-Br in bromomethane (CBr) 70.2, O-H in NC(CO)C[N+](=O)[O-] 106.9; ΔH 172.2 - 177.1 = -4.9 kcal/mol

CS(=O)(=O)CC(N)CF + hydrogen chloride (Cl) → CS(=O)(=O)CC(N)CCl + hydrogen fluoride (F); broken C-F in CS(=O)(=O)CC(N)CF 113.4, Cl-H in hydrogen chloride (Cl) 103.0; formed C-Cl in CS(=O)(=O)CC(N)CCl 86.0, F-H in hydrogen fluoride (F) 136.3; ΔH 216.4 - 222.3 = -5.9 kcal/mol

CSCC(N)CC(=O)O + hydrogen chloride (Cl) → NC(CCl)CC(=O)O + methanethiol (CS); broken C-S in CSCC(N)CC(=O)O 74.5, Cl-H in hydrogen chloride (Cl) 103.0; formed C-Cl in NC(CCl)CC(=O)O 85.8, S-H in methanethiol (CS) 86.1; ΔH 177.5 - 171.9 = 5.6 kcal/mol